## Bond dissociation enthalpies (computed, isolated molecules, 298.15 K, from a machine-learned potential, ±0.5 kcal/mol)

### CCC1CCC(F)C1

bond,radicals formed,bond dissociation enthalpy (kcal/mol)
C-F,CCC1C[CH]CC1 + fluorine atom ([F]),112.8
C-H,[CH2]CC1CCC(F)C1 + hydrogen atom ([H]),101.3
C-H,C[CH]C1CCC(F)C1 + hydrogen atom ([H]),99.1
C-H,CCC1CC[C](F)C1 + hydrogen atom ([H]),98.5
C-H,CCC1C[CH]C(F)C1 + hydrogen atom ([H]),98.2
C-H,CCC1[CH]C(F)CC1 + hydrogen atom ([H]),97.7
C-H,CCC1[CH]CC(F)C1 + hydrogen atom ([H]),97.2
C-H,CC[C]1CCC(F)C1 + hydrogen atom ([H]),95.4
C-C,methyl radical ([CH3]) + [CH2]C1CCC(F)C1,89.3
C-C,ethyl radical ([CH2]C) + FC1C[CH]CC1,85.6

### CCC1CCC(S)C1

bond,radicals formed,bond dissociation enthalpy (kcal/mol)
C-H,[CH2]CC1CCC(S)C1 + hydrogen atom ([H]),101.4
C-H,C[CH]C1CCC(S)C1 + hydrogen atom ([H]),98.9
C-H,CCC1[CH]CC(S)C1 + hydrogen atom ([H]),96.6
C-H,CCC1[CH]C(S)CC1 + hydrogen atom ([H]),96.1
C-H,CCC1C[CH]C(S)C1 + hydrogen atom ([H]),95.5
C-H,CC[C]1CCC(S)C1 + hydrogen atom ([H]),95.1
C-H,CCC1CC[C](S)C1 + hydrogen atom ([H]),90.5
C-C,methyl radical ([CH3]) + [CH2]C1CCC(S)C1,89.4
S-H,CCC1CCC([S])C1 + hydrogen atom ([H]),87.2
C-C,ethyl radical ([CH2]C) + SC1C[CH]CC1,85.2
C-S,CCC1C[CH]CC1 + sulfanyl radical ([SH]),71.5

### CN(C)C1CCC(Br)C1

bond,radicals formed,bond dissociation enthalpy (kcal/mol)
C-H,CN(C)C1[CH]CC(Br)C1 + hydrogen atom ([H]),98.2
C-H,CN(C)C1CC[C](Br)C1 + hydrogen atom ([H]),95.8
C-H,CN(C)C1[CH]C(Br)CC1 + hydrogen atom ([H]),94.5
C-H,CN(C)C1C[CH]C(Br)C1 + hydrogen atom ([H]),93.5
C-H,[CH2]N(C)C1CCC(Br)C1 + hydrogen atom ([H]),93.1
C-H,CN(C)[C]1CCC(Br)C1 + hydrogen atom ([H]),90.3
C-N,methyl radical ([CH3]) + C[N]C1CCC(Br)C1,77.8
C-N,C[N]C + BrC1C[CH]CC1,76.8
C-Br,CN(C)C1C[CH]CC1 + bromine atom ([Br]),69.0

### CN(C)C1CCC(C(F)(F)F)C1

bond,radicals formed,bond dissociation enthalpy (kcal/mol)
C-F,CN(C)C1CCC([C](F)F)C1 + fluorine atom ([F]),128.1
C-H,CN(C)C1[CH]C(C(F)(F)F)CC1 + hydrogen atom ([H]),99.1
C-C,CN(C)C1C[CH]CC1 + F[C](F)F,98.8
C-H,CN(C)C1[CH]CC(C(F)(F)F)C1 + hydrogen atom ([H]),98.3
C-H,CN(C)C1C[CH]C(C(F)(F)F)C1 + hydrogen atom ([H]),97.6
C-H,CN(C)C1CC[C](C(F)(F)F)C1 + hydrogen atom ([H]),97.6
C-H,[CH2]N(C)C1CCC(C(F)(F)F)C1 + hydrogen atom ([H]),93.7
C-H,CN(C)[C]1CCC(C(F)(F)F)C1 + hydrogen atom ([H]),90.4
C-N,methyl radical ([CH3]) + C[N]C1CCC(C(F)(F)F)C1,77.9
C-N,C[N]C + FC(F)(F)C1C[CH]CC1,77.4

### CN(C)C1CCC(C=O)C1

bond,radicals formed,bond dissociation enthalpy (kcal/mol)
C-H,CN(C)C1[CH]CC(C=O)C1 + hydrogen atom ([H]),98.0
C-H,CN(C)C1[CH]C(C=O)CC1 + hydrogen atom ([H]),97.8
C-H,CN(C)C1C[CH]C(C=O)C1 + hydrogen atom ([H]),96.1
C-H,[CH2]N(C)C1CCC(C=O)C1 + hydrogen atom ([H]),93.2
C-H,CN(C)[C]1CCC(C=O)C1 + hydrogen atom ([H]),90.3
C-H,CN(C)C1CCC([C]=O)C1 + hydrogen atom ([H]),89.3
C-H,CN(C)C1CC[C](C=O)C1 + hydrogen atom ([H]),85.3
C-C,CN(C)C1C[CH]CC1 + formyl radical ([CH]=O),80.4
C-N,methyl radical ([CH3]) + C[N]C1CCC(C=O)C1,78.2
C-N,C[N]C + O=CC1C[CH]CC1,77.0

### CN(C)C1CCC(Cl)C1

bond,radicals formed,bond dissociation enthalpy (kcal/mol)
C-H,CN(C)C1[CH]CC(Cl)C1 + hydrogen atom ([H]),98.1
C-H,CN(C)C1[CH]C(Cl)CC1 + hydrogen atom ([H]),96.6
C-H,CN(C)C1C[CH]C(Cl)C1 + hydrogen atom ([H]),95.5
C-H,CN(C)C1CC[C](Cl)C1 + hydrogen atom ([H]),94.7
C-H,[CH2]N(C)C1CCC(Cl)C1 + hydrogen atom ([H]),93.4
C-H,CN(C)[C]1CCC(Cl)C1 + hydrogen atom ([H]),90.5
C-Cl,CN(C)C1C[CH]CC1 + chlorine atom ([Cl]),82.9
C-N,methyl radical ([CH3]) + C[N]C1CCC(Cl)C1,77.9
C-N,C[N]C + ClC1C[CH]CC1,76.8